Calculated proton affinities (isolated molecules, 298.15 K, from a machine-learned potential, ±2 kJ/mol)

CC(C)(C)NS(=O)(=O)c1ccccc1

| ion formed | atom | proton affinity (kJ/mol) |
| --- | --- | --- |
| CC(C)(C)NS(=O)(=[OH+])c1ccccc1 | O | 844.3 |

CC(C)(C)NS(=O)(=O)c1ncccc1NC(=O)C12CCC1NCO2

| ion formed | atom | proton affinity (kJ/mol) |
| --- | --- | --- |
| CC(C)(C)NS(=O)(=O)c1[nH+]cccc1NC(=O)C12CCC1NCO2 | N | 953.2 |
| CC(C)(C)NS(=O)(=O)c1ncccc1NC(=O)C12CCC1[NH2+]CO2 | N | 951.0 |
| CC(C)(C)NS(=O)(=O)c1ncccc1NC(=[OH+])C12CCC1NCO2 | O | 911.6 |
| CC(C)(C)NS(=O)(=[OH+])c1ncccc1NC(=O)C12CCC1NCO2 | O | 880.9 |

CC(C)(C)OB(O)Sc1nnno1

| ion formed | atom | proton affinity (kJ/mol) |
| --- | --- | --- |
| CC(C)(C)OB(O)Sc1[nH+]nno1 | N | 819.7 |
| CC(C)(C)[OH+]B(O)Sc1nnno1 | O | 782.4 |
| CC(C)(C)OB(O)Sc1n[nH+]no1 | N | 772.7 |
| CC(C)(C)OB(O)Sc1nn[nH+]o1 | N | 746.9 |
| CC(C)(C)OB(O)[SH+]c1nnno1 | S | 710.4 |